# Conformers (computed, gas phase, atoms numbered as in the SMILES, hydrogens last, machine-learned potential, ±0.4 kJ/mol)

## CC/C=C/C=C/COC

conformer,shape,ΔE (kJ/mol)
1,C1-C2-C3-C4 -118°; C3-C4-C5-C6 -180°; C5-C6-C7-O8 122°; C6-C7-O8-C9 -69°,0.00
2,C1-C2-C3-C4 -120°; C3-C4-C5-C6 -180°; C5-C6-C7-O8 -121°; C6-C7-O8-C9 70°,0.01
3,C1-C2-C3-C4 0°; C3-C4-C5-C6 180°; C5-C6-C7-O8 -121°; C6-C7-O8-C9 70°,0.46
4,C1-C2-C3-C4 118°; C3-C4-C5-C6 180°; C5-C6-C7-O8 0°; C6-C7-O8-C9 -180°,1.22
5,C1-C2-C3-C4 -1°; C3-C4-C5-C6 180°; C5-C6-C7-O8 -1°; C6-C7-O8-C9 -180°,1.85

## CC/C=C/C=C\COC

conformer,shape,ΔE (kJ/mol)
1,C1-C2-C3-C4 120°; C3-C4-C5-C6 -180°; C5-C6-C7-O8 -120°; C6-C7-O8-C9 71°,0.00
2,C1-C2-C3-C4 -117°; C3-C4-C5-C6 -180°; C5-C6-C7-O8 -121°; C6-C7-O8-C9 71°,0.03
3,C1-C2-C3-C4 -1°; C3-C4-C5-C6 179°; C5-C6-C7-O8 120°; C6-C7-O8-C9 -71°,0.20
4,C1-C2-C3-C4 117°; C3-C4-C5-C6 179°; C5-C6-C7-O8 -133°; C6-C7-O8-C9 -178°,1.70
5,C1-C2-C3-C4 -1°; C3-C4-C5-C6 -179°; C5-C6-C7-O8 33°; C6-C7-O8-C9 66°,3.77

## CC/C=C\C=C/COC

conformer,shape,ΔE (kJ/mol)
1,C1-C2-C3-C4 -114°; C3-C4-C5-C6 -178°; C5-C6-C7-O8 -120°; C6-C7-O8-C9 71°,0.00
2,C1-C2-C3-C4 -111°; C3-C4-C5-C6 179°; C5-C6-C7-O8 122°; C6-C7-O8-C9 -71°,0.09
3,C1-C2-C3-C4 -117°; C3-C4-C5-C6 178°; C5-C6-C7-O8 141°; C6-C7-O8-C9 178°,1.39
4,C1-C2-C3-C4 111°; C3-C4-C5-C6 179°; C5-C6-C7-O8 131°; C6-C7-O8-C9 177°,1.53
5,C1-C2-C3-C4 -112°; C3-C4-C5-C6 -179°; C5-C6-C7-O8 37°; C6-C7-O8-C9 66°,4.36

## CC/C=C\C=C\COC

conformer,shape,ΔE (kJ/mol)
1,C1-C2-C3-C4 -115°; C3-C4-C5-C6 -180°; C5-C6-C7-O8 122°; C6-C7-O8-C9 -69°,0.00
2,C1-C2-C3-C4 112°; C3-C4-C5-C6 179°; C5-C6-C7-O8 -1°; C6-C7-O8-C9 -180°,0.41
3,C1-C2-C3-C4 -113°; C3-C4-C5-C6 180°; C5-C6-C7-O8 -125°; C6-C7-O8-C9 -177°,1.64
4,C1-C2-C3-C4 -114°; C3-C4-C5-C6 179°; C5-C6-C7-O8 11°; C6-C7-O8-C9 81°,2.69
5,C1-C2-C3-C4 -117°; C3-C4-C5-C6 180°; C5-C6-C7-O8 -116°; C6-C7-O8-C9 -73°,6.30

## C=C/C=C(/C(=O)CO)C1CCC1

conformer,shape,ΔE (kJ/mol)
1,C1-C2-C3-C4 -179°; C3-C4-C5-O6 -179°; C4-C5-C7-O8 180°; C5-C7-O8-H19 0°; C3-C4-C9-C10 -127°; hydrogen bond O8-H···O6 1.95 Å,0.00
2,C1-C2-C3-C4 179°; C3-C4-C5-O6 -169°; C4-C5-C7-O8 177°; C5-C7-O8-H19 3°; C3-C4-C9-C10 -133°; hydrogen bond O8-H···O6 1.96 Å,1.20
3,C1-C2-C3-C4 179°; C3-C4-C5-O6 19°; C4-C5-C7-O8 169°; C5-C7-O8-H19 7°; C3-C4-C9-C10 -133°; hydrogen bond O8-H···O6 1.98 Å,9.33

## C=C/C=C(\C(=O)CO)C1CCC1

conformer,shape,ΔE (kJ/mol)
1,C1-C2-C3-C4 179°; C3-C4-C5-O6 32°; C4-C5-C7-O8 178°; C5-C7-O8-H19 1°; C3-C4-C9-C10 -11°; hydrogen bond O8-H···O6 1.98 Å,0.00
2,C1-C2-C3-C4 -179°; C3-C4-C5-O6 -19°; C4-C5-C7-O8 179°; C5-C7-O8-H19 2°; C3-C4-C9-C10 -2°; hydrogen bond O8-H···O6 1.96 Å,1.87
3,C1-C2-C3-C4 -178°; C3-C4-C5-O6 -111°; C4-C5-C7-O8 -180°; C5-C7-O8-H19 -4°; C3-C4-C9-C10 -138°; hydrogen bond O8-H···O6 2.03 Å,5.47